Reaction enthalpies from bond strengths (computed, isolated molecules, 298.15 K, bond dissociation enthalpies in kcal/mol, ±0.5 kcal/mol)

CCC1CCN(C(=O)O)CC1 + ClCl -> O=C(O)N1CCC(CCCl)CC1 + Cl
Broken: C-H in CCC1CCN(C(=O)O)CC1 101.0, Cl-Cl in ClCl 57.8
Formed: C-Cl in O=C(O)N1CCC(CCCl)CC1 84.0, H-Cl in Cl 103.0
ΔH = 158.8 - 187.0 = -28.2 kcal/mol

C=CC=Cc1ccncc1 + Br -> BrC=Cc1ccncc1 + C=C
Broken: C-C in C=CC=Cc1ccncc1 116.9, Br-H in Br 87.2
Formed: C-Br in BrC=Cc1ccncc1 79.7, C-H in C=C 110.5
ΔH = 204.1 - 190.2 = 13.9 kcal/mol

CC(C)c1cscc1C(C)(C)C + ClCl -> CC(CCl)c1cscc1C(C)(C)C + Cl
Broken: C-H in CC(C)c1cscc1C(C)(C)C 101.6, Cl-Cl in ClCl 57.8
Formed: C-Cl in CC(CCl)c1cscc1C(C)(C)C 85.9, H-Cl in Cl 103.0
ΔH = 159.4 - 188.9 = -29.5 kcal/mol

C=CCC1CC1CF + ClCl -> FCCl + C=CCC1CC1Cl
Broken: C-C in C=CCC1CC1CF 101.6, Cl-Cl in ClCl 57.8
Formed: C-Cl in FCCl 84.9, C-Cl in C=CCC1CC1Cl 92.3
ΔH = 159.4 - 177.2 = -17.8 kcal/mol